Vibrations, computed (isolated molecules, harmonic):

**O=C(O)C[C@H](C(=O)O)c1ccc(Cl)cc1, C10H9ClO4**

Harmonic vibrations (cm^-1): 31, 40, 50, 58, 76, 104, 149, 190, 216, 277, 330, 345, 372, 415, 432, 505, 509, 557, 587, 625, 629, 648, 675, 687, 730, 766, 830, 844, 856, 876, 922, 966, 987, 1016, 1036, 1107, 1121, 1124, 1162, 1174, 1200, 1208, 1246, 1259, 1306, 1316, 1332, 1355, 1416, 1435, 1444, 1457, 1531, 1622, 1646, 1811, 1815, 3071, 3101, 3125, 3182, 3184, 3213, 3214, 3770, 3771
Zero-point energy: 111.6 kcal/mol
Entropy at 298.15 K (vibrations below 60 cm^-1 counted as 60): 503.9 J/(mol K)
Rotational constants (GHz): 1.212, 0.238, 0.225

**O=C(O)C[C@H](CB(O)O)C(=O)O, C5H9BO6**

Harmonic vibrations (cm^-1): 30, 38, 69, 73, 93, 159, 195, 210, 274, 294, 360, 395, 456, 508, 532, 587, 594, 610, 639, 660, 678, 769, 772, 779, 824, 901, 917, 952, 1039, 1070, 1114, 1135, 1157, 1174, 1213, 1238, 1272, 1291, 1346, 1353, 1396, 1407, 1438, 1441, 1462, 1471, 1786, 1819, 3023, 3062, 3076, 3086, 3120, 3691, 3758, 3768, 3851
Zero-point energy: 100.7 kcal/mol
Entropy at 298.15 K (vibrations below 60 cm^-1 counted as 60): 467.7 J/(mol K)
Rotational constants (GHz): 1.069, 0.643, 0.447

**O=C(O)C[C@H](CCCO)C(=O)O, C7H12O5**

Harmonic vibrations (cm^-1): 38, 41, 51, 81, 88, 103, 147, 187, 224, 266, 275, 307, 341, 410, 498, 517, 566, 597, 609, 653, 664, 756, 775, 822, 882, 926, 930, 979, 1038, 1078, 1099, 1108, 1132, 1163, 1178, 1198, 1236, 1254, 1287, 1293, 1321, 1342, 1356, 1360, 1393, 1420, 1432, 1456, 1463, 1486, 1505, 1529, 1816, 1824, 3002, 3027, 3041, 3056, 3064, 3083, 3089, 3105, 3114, 3771, 3773, 3864
Zero-point energy: 123.6 kcal/mol
Entropy at 298.15 K (vibrations below 60 cm^-1 counted as 60): 486.0 J/(mol K)
Rotational constants (GHz): 1.545, 0.458, 0.389

**O=C(O)C[C@H](CCO)C(=O)O, C6H10O5**

Harmonic vibrations (cm^-1): 36, 59, 74, 99, 135, 157, 212, 281, 312, 362, 404, 427, 490, 526, 570, 592, 622, 655, 687, 735, 800, 872, 901, 940, 978, 1008, 1078, 1114, 1139, 1167, 1183, 1216, 1235, 1261, 1290, 1332, 1344, 1387, 1395, 1413, 1433, 1440, 1476, 1486, 1527, 1800, 1818, 3029, 3046, 3048, 3056, 3089, 3110, 3135, 3769, 3771, 3812
Zero-point energy: 106.3 kcal/mol
Entropy at 298.15 K (vibrations below 60 cm^-1 counted as 60): 444.6 J/(mol K)
Rotational constants (GHz): 1.663, 0.758, 0.657